## Molecules in contact (calculated, gas phase, best geometry found, against the relaxed molecules far apart, ±0.4 kJ/mol)

pair,interaction energy (kJ/mol),closest contact
NCCS with COC,-17.1,H···O 2.42 Å
CBN with N#Cc1ccccc1,-19.0,H···N 2.56 Å
CS(C)=O with BrBr,-34.0,O···Br 2.54 Å
C=NCC(=O)O with N,-42.6,H···N 1.76 Å
FC[C@@H]1C[N@@]1Br with CC(N)=O,-44.1,N···H 2.03 Å
NC(N)=[NH2+] with CCl,-46.9,H···Cl 2.43 Å